## Bonds broken and formed (computed, gas phase, 298.15 K, bond dissociation enthalpies in kJ/mol, ±2 kJ/mol)

CCC(Cl)C1CCC1 + C → CCC(C)Cl + C1CCC1: ΔH 25.9 kJ/mol
  broken: C-C in CCC(Cl)C1CCC1 377.9, C-H in C 438.0
  formed: C-C in CCC(C)Cl 372.4, C-H in C1CCC1 417.6